## Bond lengths and angles of CO[C@@H]1CCC[C@@H]1OS(=O)(=O)O, calculated (gas phase, atoms numbered as in the SMILES, hydrogens last)

bond	length (Å)
C1-O2	1.427
O2-C3	1.417
C3-C4	1.522
C4-C5	1.544
C5-C6	1.548
C6-C7	1.517
C7-O8	1.451
O8-S9	1.580
S9=O10	1.408
S9=O11	1.423
S9-O12	1.556
C7-C3	1.532

angle	value (degrees)
C1-O2-C3	113.1
O2-C3-C4	111.6
O2-C3-C7	116.5
C4-C3-C7	103.3
C3-C4-C5	104.2
C4-C5-C6	105.8
C5-C6-C7	104.8
C6-C7-O8	105.2
C6-C7-C3	101.3
O8-C7-C3	111.0
C7-O8-S9	120.0
O8-S9-O10	106.5
O8-S9-O11	107.9
O8-S9-O12	102.2